# Bonds broken and formed, computed (gas phase, 298.15 K, bond dissociation enthalpies in kcal/mol, ±0.6 kcal/mol)

C#CCCc1cccc(NC(C)=O)c1 + hydrogen sulfide, S -> C#CCCS + acetamidobenzene, CC(=O)Nc1ccccc1
Broken: C-C in C#CCCc1cccc(NC(C)=O)c1 103.8, S-H in hydrogen sulfide, S 90.9
Formed: C-S in C#CCCS 75.7, C-H in acetamidobenzene, CC(=O)Nc1ccccc1 112.6
ΔH = 194.7 - 188.3 = 6.4 kcal/mol